# Conformers (computed, gas phase, atoms numbered as in the SMILES, hydrogens last, from a machine-learned potential, ±0.1 kcal/mol)

## C=C(C)CC(=S)c1ccc(C#N)cc1

conformer: shape, ΔE (kcal/mol)
- 1: C1-C2-C4-C5 129°; C2-C4-C5-S6 117°; C4-C5-C7-C8 160°, 0.00
- 2: C1-C2-C4-C5 131°; C2-C4-C5-S6 114°; C4-C5-C7-C8 -14°, 0.01
- 3: C1-C2-C4-C5 -8°; C2-C4-C5-S6 97°; C4-C5-C7-C8 13°, 0.15

## C=C(C)CC(=N)C=O

- 1: C1-C2-C4-C5 101°; C2-C4-C5-N6 -21°; C4-C5-C7-O8 -3°, 0.00
- 2: C1-C2-C4-C5 104°; C2-C4-C5-N6 93°; C4-C5-C7-O8 -7°, 1.32
- 3: C1-C2-C4-C5 -15°; C2-C4-C5-N6 96°; C4-C5-C7-O8 -5°, 1.50
- 4: C1-C2-C4-C5 111°; C2-C4-C5-N6 107°; C4-C5-C7-O8 178°, 2.41
- 5: C1-C2-C4-C5 -17°; C2-C4-C5-N6 113°; C4-C5-C7-O8 177°, 2.71

## COC(=O)c1coc2c1[C@@H](OC(=O)c1ccccc1)CCN2

- 1: C1-O2-C3-O4 0°; O2-C3-C5-C6 -180°; C9-C10-O11-C12 -150°; C10-O11-C12-O13 -5°; O11-C12-C14-C15 -4°, 0.00
- 2: C1-O2-C3-O4 0°; O2-C3-C5-C6 0°; C9-C10-O11-C12 -157°; C10-O11-C12-O13 -5°; O11-C12-C14-C15 178°, 0.44
- 3: C1-O2-C3-O4 2°; O2-C3-C5-C6 -166°; C9-C10-O11-C12 -134°; C10-O11-C12-O13 -12°; O11-C12-C14-C15 -9°, 1.48
- 4: C1-O2-C3-O4 1°; O2-C3-C5-C6 12°; C9-C10-O11-C12 -156°; C10-O11-C12-O13 -7°; O11-C12-C14-C15 173°, 2.29

## CC(=O)/C=C/[C@@H](O)c1ccc(C(F)(F)F)cc1

- 1: C1-C2-C4-C5 0°; C4-C5-C6-O7 121°; C5-C6-O7-H24 -57°; C5-C6-C8-C9 -101°; C10-C11-C12-F13 -35°, 0.00
- 2: C1-C2-C4-C5 -179°; C4-C5-C6-O7 -2°; C5-C6-O7-H24 176°; C5-C6-C8-C9 113°; C10-C11-C12-F13 116°, 0.12
- 3: C1-C2-C4-C5 179°; C4-C5-C6-O7 -2°; C5-C6-O7-H24 176°; C5-C6-C8-C9 -69°; C10-C11-C12-F13 108°, 0.20
- 4: C1-C2-C4-C5 3°; C4-C5-C6-O7 -6°; C5-C6-O7-H24 -58°; C5-C6-C8-C9 -83°; C10-C11-C12-F13 125°, 0.79
- 5: C1-C2-C4-C5 176°; C4-C5-C6-O7 -4°; C5-C6-O7-H24 177°; C5-C6-C8-C9 -76°; C10-C11-C12-F13 23°, 1.15